Enthalpies of homolysis, calculated (isolated molecules, 298.15 K, some bonds left out, machine-learned potential, ±3 kJ/mol)

O=C(CS)CCO:

| bond | radicals formed | enthalpy of homolysis (kJ/mol) |
| --- | --- | --- |
| O-H | [O]CCC(=O)CS + [H] | 450.4 |
| C-O | [CH2]CC(=O)CS + [OH] | 402.4 |
| C-H | O=C(CS)C[CH]O + [H] | 397.0 |
| C-H | O=C([CH]CO)CS + [H] | 392.4 |
| S-H | O=C(C[S])CCO + [H] | 367.5 |
| C-C | O=[C]CS + [CH2]CO | 362.8 |
| C-C | [CH2]C(=O)CS + [CH2]O | 347.9 |
| C-H | O=C([CH]S)CCO + [H] | 340.8 |
| C-C | O=[C]CCO + [CH2]S | 326.6 |
| C-S | [CH2]C(=O)CCO + [SH] | 285.5 |

O=C(Cc1ccc(Cl)cc1)CC(O)B(O)O:

| bond | radicals formed | enthalpy of homolysis (kJ/mol) |
| --- | --- | --- |
| B-O | O=C(Cc1ccc(Cl)cc1)CC(O)[B]O + [OH] | 629.9 |
| O-H | [O]B(O)C(O)CC(=O)Cc1ccc(Cl)cc1 + [H] | 481.8 |
| C-H | O=C(Cc1c[c]c(Cl)cc1)CC(O)B(O)O + [H] | 479.6 |
| C-H | O=C(Cc1[c]cc(Cl)cc1)CC(O)B(O)O + [H] | 472.8 |
| O-H | [O]C(CC(=O)Cc1ccc(Cl)cc1)B(O)O + [H] | 426.7 |
| C-B | O=C(C[CH]O)Cc1ccc(Cl)cc1 + O[B]O | 411.1 |
| C-Cl | O=C(Cc1cc[c]cc1)CC(O)B(O)O + [Cl] | 405.7 |
| C-C | [CH2]C(=O)CC(O)B(O)O + Clc1cc[c]cc1 | 401.4 |
| C-H | O=C([CH]C(O)B(O)O)Cc1ccc(Cl)cc1 + [H] | 373.7 |
| C-O | O=C(C[CH]B(O)O)Cc1ccc(Cl)cc1 + [OH] | 373.3 |
| C-C | O=[C]Cc1ccc(Cl)cc1 + [CH2]C(O)B(O)O | 356.6 |
| C-H | O=C(C[C](O)B(O)O)Cc1ccc(Cl)cc1 + [H] | 348.1 |
| C-H | O=C([CH]c1ccc(Cl)cc1)CC(O)B(O)O + [H] | 341.7 |
| C-C | [CH2]C(=O)Cc1ccc(Cl)cc1 + O[CH]B(O)O | 305.7 |
| C-C | O=[C]CC(O)B(O)O + [CH2]c1ccc(Cl)cc1 | 296.4 |

O=C(Cc1ccc([N+](=O)[O-])cc1)CC(O)CO:

| bond | radicals formed | enthalpy of homolysis (kJ/mol) |
| --- | --- | --- |
| C-H | O=C(Cc1c[c]c([N+](=O)[O-])cc1)CC(O)CO + [H] | 483.8 |
| C-H | O=C(Cc1[c]cc([N+](=O)[O-])cc1)CC(O)CO + [H] | 474.8 |
| O-H | [O]C(CO)CC(=O)Cc1ccc([N+](=O)[O-])cc1 + [H] | 456.2 |
| O-H | [O]CC(O)CC(=O)Cc1ccc([N+](=O)[O-])cc1 + [H] | 448.6 |
| C-O | O=C(C[CH]CO)Cc1ccc([N+](=O)[O-])cc1 + [OH] | 412.1 |
| C-C | [CH2]C(=O)CC(O)CO + O=[N+]([O-])c1cc[c]cc1 | 406.7 |
| C-O | [CH2]C(O)CC(=O)Cc1ccc([N+](=O)[O-])cc1 + [OH] | 406.3 |
| C-H | O=C(Cc1ccc([N+](=O)[O-])cc1)CC(O)[CH]O + [H] | 401.8 |
| C-H | O=C(C[C](O)CO)Cc1ccc([N+](=O)[O-])cc1 + [H] | 396.9 |
| C-H | O=C([CH]C(O)CO)Cc1ccc([N+](=O)[O-])cc1 + [H] | 393.3 |
| C-C | O=[C]Cc1ccc([N+](=O)[O-])cc1 + [CH2]C(O)CO | 365.8 |
| C-C | O=C(C[CH]O)Cc1ccc([N+](=O)[O-])cc1 + [CH2]O | 360.0 |
| C-H | O=C([CH]c1ccc([N+](=O)[O-])cc1)CC(O)CO + [H] | 358.8 |
| C-C | [CH2]C(=O)Cc1ccc([N+](=O)[O-])cc1 + O[CH]CO | 348.8 |
| C-C | O=[C]CC(O)CO + [CH2]c1ccc([N+](=O)[O-])cc1 | 300.8 |